# Bond dissociation enthalpies of C#CCC(=N)OCc1ccc([N+](=O)[O-])cc1 (computed, isolated molecules, 298.15 K, some bonds left out, ±0.6 kcal/mol)

bond  radicals formed                                            bond dissociation enthalpy (kcal/mol)
C-H   [C]#CCC(=N)OCc1ccc([N+](=O)[O-])cc1 + hydrogen atom, [H]   133.8
C-C   [C]#C + [CH2]C(=N)OCc1ccc([N+](=O)[O-])cc1                 119.0
C-H   C#CCC(=N)OCc1c[c]c([N+](=O)[O-])cc1 + hydrogen atom, [H]   115.5
C-H   C#CCC(=N)OCc1[c]cc([N+](=O)[O-])cc1 + hydrogen atom, [H]   113.6
C-C   C#CCC(=N)O[CH2] + O=[N+]([O-])c1cc[c]cc1                   102.5
N-H   C#CCC(=[N])OCc1ccc([N+](=O)[O-])cc1 + hydrogen atom, [H]   101.4
C-O   C#CC[C]=N + [O]Cc1ccc([N+](=O)[O-])cc1                     100.9
C-H   C#CCC(=N)O[CH]c1ccc([N+](=O)[O-])cc1 + hydrogen atom, [H]  89.5
C-H   C#C[CH]C(=N)OCc1ccc([N+](=O)[O-])cc1 + hydrogen atom, [H]  85.6
C-C   C#C[CH2] + N=[C]OCc1ccc([N+](=O)[O-])cc1                   83.8
C-O   C#CCC(=N)[O] + [CH2]c1ccc([N+](=O)[O-])cc1                 68.9